Geometry (calculated, isolated molecules, Å, at the energy minimum):

36
C13H22S
H 0.1490 0.9724 2.8994
C -2.0754 1.1609 1.1429
H 0.3524 0.0755 -2.3327
H 2.5601 -1.9913 0.3457
C 2.4052 -0.2428 1.5943
H 4.0852 -1.1137 0.4759
H -1.0415 2.8733 1.8690
C 1.1544 0.3859 -0.4061
H -1.5537 1.1830 -1.4492
C -2.0082 -0.0791 0.2495
H -1.7029 -2.8792 -2.6653
H -2.8635 1.8135 0.7570
H 2.5686 -0.6895 -1.7185
H -2.2102 -2.6181 -0.9909
C 0.4034 1.3046 1.8883
H -1.4817 -0.8905 0.7496
H 3.2541 0.6993 -0.8874
H 2.9825 0.6692 1.7769
H 1.1898 2.0575 2.0043
C -1.6316 -2.2052 -1.8156
H -1.7564 -0.5354 -3.1684
C 0.0808 -0.2189 -1.3148
C -1.4076 0.1409 -1.1475
C 0.9980 0.1297 1.1115
H 2.3897 -0.8162 2.5213
C -0.8060 1.9944 1.2645
H -3.1712 -0.7021 -2.1231
C 2.5674 -0.1414 -0.7763
H -2.3986 0.8516 2.1407
H -3.0347 -0.4336 0.1206
H 0.3770 -0.7570 1.2413
C -2.0842 -0.7873 -2.1585
S 0.1119 -2.0586 -1.2990
H -0.5342 2.3818 0.2798
C 3.0040 -0.9965 0.4139
H 1.1280 1.4629 -0.5930

Structure: C1CC[C@@H]2CCS[C@@H]2[C@@H]2CCC[C@H]2C1